Calculated reaction energies (gas phase, 298.15 K, ±0.7 kcal/mol):

{"reaction": "C[Si](C)(C)C(=O)CC(=O)F + [H][H] ⇌ C[Si](C)(C)C(O)CC(=O)F", "type": "hydrogenation of the C=O bond", "heat_of_reaction_kcal_per_mol": -20.5, "gibbs_energy_of_reaction_kcal_per_mol": -11.5, "log10_k": 8.4}
{"reaction": "C[Si](C)(C)C(=O)CC(=O)F + C ⇌ CC(=O)F + CC(=O)[Si](C)(C)C", "type": "exchange of groups with methane", "heat_of_reaction_kcal_per_mol": 0.5, "gibbs_energy_of_reaction_kcal_per_mol": -2.4, "log10_k": 1.7}
{"reaction": "C[Si](C)(C)C(=O)CC(=O)F + ClCl ⇌ C[Si](C)(C)C(=O)C(Cl)C(=O)F + Cl", "type": "chlorination of a saturated carbon", "heat_of_reaction_kcal_per_mol": -23.1, "gibbs_energy_of_reaction_kcal_per_mol": -22.1, "log10_k": 16.2}
{"reaction": "C[Si](C)(C)C(=O)CC(=O)F + ClCl ⇌ C[Si](C)(CCl)C(=O)CC(=O)F + Cl", "type": "chlorination of a saturated carbon", "heat_of_reaction_kcal_per_mol": -26.2, "gibbs_energy_of_reaction_kcal_per_mol": -25.1, "log10_k": 18.4}
{"reaction": "C[Si](C)(C)C(=O)CC(=O)F + C#N ⇌ C[Si](C)(C)C(O)(C#N)CC(=O)F", "type": "addition of hydrogen cyanide to the carbonyl group", "heat_of_reaction_kcal_per_mol": -17.7, "gibbs_energy_of_reaction_kcal_per_mol": -5.9, "log10_k": 4.3}
{"reaction": "C[Si](C)(C)C(=O)CC(=O)F + O ⇌ C[Si](C)(C)C(O)(O)CC(=O)F", "type": "hydration of the carbonyl group", "heat_of_reaction_kcal_per_mol": -8.0, "gibbs_energy_of_reaction_kcal_per_mol": 3.9, "log10_k": -2.9}
{"reaction": "C[Si](C)(C)C(=O)CC(=O)F + CN ⇌ CN=C(CC(=O)F)[Si](C)(C)C + O", "type": "imine formation with methylamine", "heat_of_reaction_kcal_per_mol": -4.9, "gibbs_energy_of_reaction_kcal_per_mol": -3.0, "log10_k": 2.2}
{"reaction": "C[Si](C)(C)C(=O)CC(=O)F + NO ⇌ C[Si](C)(C)C(CC(=O)F)=NO + O", "type": "oxime formation", "heat_of_reaction_kcal_per_mol": -17.2, "gibbs_energy_of_reaction_kcal_per_mol": -15.3, "log10_k": 11.2}
{"reaction": "O=C(CS)c1ccccc1 + O[N+](=O)[O-] ⇌ O=C(CS)c1ccccc1[N+](=O)[O-] + O", "type": "nitration of the aromatic ring with nitric acid", "heat_of_reaction_kcal_per_mol": -25.6, "gibbs_energy_of_reaction_kcal_per_mol": -23.8, "log10_k": 17.4}
{"reaction": "O=C(CS)c1ccccc1 + ClCl ⇌ O=C(CS)c1cccc(Cl)c1 + Cl", "type": "chlorination of the aromatic ring", "heat_of_reaction_kcal_per_mol": -28.9, "gibbs_energy_of_reaction_kcal_per_mol": -28.2, "log10_k": 20.7}
{"reaction": "O=C(CS)c1ccccc1 + CN ⇌ CN=C(CS)c1ccccc1 + O", "type": "imine formation with methylamine", "heat_of_reaction_kcal_per_mol": 0.1, "gibbs_energy_of_reaction_kcal_per_mol": 1.1, "log10_k": -0.8}
{"reaction": "O=C(CS)c1ccccc1 + O ⇌ OC(O)(CS)c1ccccc1", "type": "hydration of the carbonyl group", "heat_of_reaction_kcal_per_mol": -7.2, "gibbs_energy_of_reaction_kcal_per_mol": 4.9, "log10_k": -3.6}
{"reaction": "O=C(CS)c1ccccc1 + ClCl ⇌ O=C(CS)c1ccc(Cl)cc1 + Cl", "type": "chlorination of the aromatic ring", "heat_of_reaction_kcal_per_mol": -29.3, "gibbs_energy_of_reaction_kcal_per_mol": -28.8, "log10_k": 21.1}
{"reaction": "O=C(CS)c1ccccc1 + ClCl ⇌ O=C(c1ccccc1)C(S)Cl + Cl", "type": "chlorination of a saturated carbon", "heat_of_reaction_kcal_per_mol": -26.1, "gibbs_energy_of_reaction_kcal_per_mol": -25.1, "log10_k": 18.4}
{"reaction": "O=C(CS)c1ccccc1 + C#N ⇌ N#CC(O)(CS)c1ccccc1", "type": "addition of hydrogen cyanide to the carbonyl group", "heat_of_reaction_kcal_per_mol": -11.0, "gibbs_energy_of_reaction_kcal_per_mol": 0.7, "log10_k": -0.5}
{"reaction": "O=C(CS)c1ccccc1 + [H][H] ⇌ OC(CS)c1ccccc1", "type": "hydrogenation of the C=O bond", "heat_of_reaction_kcal_per_mol": -15.2, "gibbs_energy_of_reaction_kcal_per_mol": -6.0, "log10_k": 4.4}
{"reaction": "NC(=O)c1nc(O)co1 + C ⇌ Cc1nc(O)co1 + NC=O", "type": "exchange of groups with methane", "heat_of_reaction_kcal_per_mol": 4.1, "gibbs_energy_of_reaction_kcal_per_mol": 1.5, "log10_k": -1.1}
{"reaction": "NC(=O)c1nc(O)co1 + ClCl ⇌ NC(=O)c1nc(O)c(Cl)o1 + Cl", "type": "chlorination of the aromatic ring", "heat_of_reaction_kcal_per_mol": -24.1, "gibbs_energy_of_reaction_kcal_per_mol": -23.7, "log10_k": 17.4}
{"reaction": "NC(=O)c1nc(O)co1 + O ⇌ N + O=C(O)c1nc(O)co1", "type": "hydrolysis of the C(=O)-N bond", "heat_of_reaction_kcal_per_mol": 5.3, "gibbs_energy_of_reaction_kcal_per_mol": 5.9, "log10_k": -4.3}
{"reaction": "NC(=O)c1nc(O)co1 + O[N+](=O)[O-] ⇌ NC(=O)c1nc(O)c([N+](=O)[O-])o1 + O", "type": "nitration of the aromatic ring with nitric acid", "heat_of_reaction_kcal_per_mol": -25.5, "gibbs_energy_of_reaction_kcal_per_mol": -23.4, "log10_k": 17.2}
{"reaction": "CN(C)CC(=O)N(C)CCl + ClCl ⇌ CN(C)CC(=O)N(C)C(Cl)Cl + Cl", "type": "chlorination of a saturated carbon", "heat_of_reaction_kcal_per_mol": -25.6, "gibbs_energy_of_reaction_kcal_per_mol": -24.8, "log10_k": 18.2}
{"reaction": "CN(C)CC(=O)N(C)CCl + ClCl ⇌ CN(CCl)CC(=O)N(C)CCl + Cl", "type": "chlorination of a saturated carbon", "heat_of_reaction_kcal_per_mol": -31.5, "gibbs_energy_of_reaction_kcal_per_mol": -30.7, "log10_k": 22.5}
{"reaction": "CN(C)CC(=O)N(C)CCl + O ⇌ CN(C)CC(=O)O + CNCCl", "type": "hydrolysis of the C(=O)-N bond", "heat_of_reaction_kcal_per_mol": 3.1, "gibbs_energy_of_reaction_kcal_per_mol": 2.1, "log10_k": -1.6}
{"reaction": "CN(C)CC(=O)N(C)CCl + C ⇌ CC(=O)N(C)CCl + CN(C)C", "type": "exchange of groups with methane", "heat_of_reaction_kcal_per_mol": 3.6, "gibbs_energy_of_reaction_kcal_per_mol": 2.0, "log10_k": -1.5}
{"reaction": "CN(C)CC(=O)N(C)CCl + C ⇌ CCN(C)C + CN(C=O)CCl", "type": "exchange of groups with methane", "heat_of_reaction_kcal_per_mol": 7.7, "gibbs_energy_of_reaction_kcal_per_mol": 5.4, "log10_k": -3.9}
{"reaction": "CN(C)CC(=O)N(C)CCl + O ⇌ CN(C)CC(=O)N(C)CO + Cl", "type": "exchange of chlorine for hydroxyl", "heat_of_reaction_kcal_per_mol": 0.6, "gibbs_energy_of_reaction_kcal_per_mol": 1.8, "log10_k": -1.3}
{"reaction": "C=CCNCCc1ccccc1 + Br ⇌ BrCCCNCCc1ccccc1", "type": "addition of hydrogen bromide to the C=C bond", "heat_of_reaction_kcal_per_mol": -16.8, "gibbs_energy_of_reaction_kcal_per_mol": -5.9, "log10_k": 4.3}
{"reaction": "C=CCNCCc1ccccc1 + C=CC=C ⇌ C1=CCC(CNCCc2ccccc2)CC1", "type": "Diels-Alder reaction with 1,3-butadiene", "heat_of_reaction_kcal_per_mol": -40.1, "gibbs_energy_of_reaction_kcal_per_mol": -25.0, "log10_k": 18.3}
{"reaction": "C=CCNCCc1ccccc1 + Br ⇌ CC(Br)CNCCc1ccccc1", "type": "addition of hydrogen bromide to the C=C bond", "heat_of_reaction_kcal_per_mol": -21.2, "gibbs_energy_of_reaction_kcal_per_mol": -9.8, "log10_k": 7.2}
{"reaction": "C=CCNCCc1ccccc1 + O[N+](=O)[O-] ⇌ C=CCNCCc1cccc([N+](=O)[O-])c1 + O", "type": "nitration of the aromatic ring with nitric acid", "heat_of_reaction_kcal_per_mol": -30.7, "gibbs_energy_of_reaction_kcal_per_mol": -29.1, "log10_k": 21.4}
{"reaction": "C=CCNCCc1ccccc1 + [H][H] ⇌ CCCNCCc1ccccc1", "type": "hydrogenation of the C=C bond", "heat_of_reaction_kcal_per_mol": -30.5, "gibbs_energy_of_reaction_kcal_per_mol": -21.9, "log10_k": 16.0}
{"reaction": "C=CCNCCc1ccccc1 + C ⇌ C=CCNC + CCc1ccccc1", "type": "exchange of groups with methane", "heat_of_reaction_kcal_per_mol": 5.4, "gibbs_energy_of_reaction_kcal_per_mol": 2.5, "log10_k": -1.8}
{"reaction": "C=CCNCCc1ccccc1 + O ⇌ OCCCNCCc1ccccc1", "type": "addition of water to the C=C bond", "heat_of_reaction_kcal_per_mol": -12.2, "gibbs_energy_of_reaction_kcal_per_mol": -0.3, "log10_k": 0.2}
{"reaction": "C=CCNCCc1ccccc1 + Cl ⇌ ClCCCNCCc1ccccc1", "type": "addition of hydrogen chloride to the C=C bond", "heat_of_reaction_kcal_per_mol": -16.0, "gibbs_energy_of_reaction_kcal_per_mol": -4.9, "log10_k": 3.6}